Computed electron affinities of radicals (gas phase, 298.15 K, from a machine-learned potential, ±2 kJ/mol):

radical: anion, electron affinity (kJ/mol)
C#Cc1cccc(C(=O)[CH]N)c1: C#Cc1cccc(C(=O)[CH-]N)c1, 146.1
C#Cc1cccc(C(=O)C[NH])c1: C#Cc1cccc(C(=O)C[NH-])c1, 158.8
C#Cc1cccc(C(=O)CNC([CH2])=O)c1: C#Cc1cccc(C(=O)CNC([CH2-])=O)c1, 190.0
C#Cc1cccc(C(=O)[CH]CC)c1: C#Cc1cccc(C(=O)[CH-]CC)c1, 203.9
C#Cc1cccc(C(=O)[CH]NC(C)=O)c1: C#Cc1cccc(C(=O)[CH-]NC(C)=O)c1, 210.9
C#Cc1cccc(C(=O)[CH]CO)c1: C#Cc1cccc(C(=O)[CH-]CO)c1, 243.5
C#Cc1cccc(C(=O)CC[O])c1: C#Cc1cccc(C(=O)CC[O-])c1, 246.0
C#Cc1cccc(C(=O)C[N]C(C)=O)c1: C#Cc1cccc(C(=O)C[N-]C(C)=O)c1, 312.9
[C]#Cc1cccc(C(=O)CCC)c1: [C-]#Cc1cccc(C(=O)CCC)c1, 330.0
[C]#Cc1cccc(C(=O)CN)c1: [C-]#Cc1cccc(C(=O)CN)c1, 336.2
[C]#Cc1cccc(C(=O)CCO)c1: [C-]#Cc1cccc(C(=O)CCO)c1, 342.0
[C]#Cc1cccc(C(=O)CNC(C)=O)c1: [C-]#Cc1cccc(C(=O)CNC(C)=O)c1, 343.6